**Bond lengths and angles, computed (gas phase, atoms numbered as in the SMILES, hydrogens last)**

N#C[C@@H](O)/C=C\C(=O)c1ccc(N)cc1

bond,length (Å)
N1#C2,1.155
C2-C3,1.472
C3-O4,1.409
C3-C5,1.514
C5=C6,1.338
C6-C7,1.485
C7=O8,1.229
C7-C9,1.473
C9:C10,1.398
C10:C11,1.384
C11:C12,1.399
C12-N13,1.380
C12:C14,1.403
C14:C15,1.379
C15:C9,1.400

angle,value (degrees)
N1-C2-C3,177.0
C2-C3-O4,108.0
C2-C3-C5,109.7
O4-C3-C5,112.0
C3-C5-C6,123.8
C5-C6-C7,123.4
C6-C7-O8,120.3
C6-C7-C9,118.8
O8-C7-C9,120.9
C7-C9-C10,122.6
C7-C9-C15,118.8
C10-C9-C15,118.6
C9-C10-C11,120.9
C10-C11-C12,120.3

N#CCC(=O)/C=C\[C@@H](O)CCl

bond,length (Å)
N1#C2,1.156
C2-C3,1.459
C3-C4,1.531
C4=O5,1.213
C4-C6,1.474
C6=C7,1.341
C7-C8,1.497
C8-O9,1.414
C8-C10,1.522
C10-Cl11,1.788

angle,value (degrees)
N1-C2-C3,178.3
C2-C3-C4,113.1
C3-C4-O5,119.0
C3-C4-C6,117.0
O5-C4-C6,123.9
C4-C6-C7,123.8
C6-C7-C8,127.6
C7-C8-O9,105.9
C7-C8-C10,109.3
O9-C8-C10,111.4
C8-C10-Cl11,109.5

N#CCC(=O)/C=C/[C@@H](O)CO

bond,length (Å)
N1#C2,1.156
C2-C3,1.460
C3-C4,1.531
C4=O5,1.210
C4-C6,1.478
C6=C7,1.335
C7-C8,1.489
C8-O9,1.408
C8-C10,1.519
C10-O11,1.422

angle,value (degrees)
N1-C2-C3,178.5
C2-C3-C4,112.2
C3-C4-O5,119.6
C3-C4-C6,116.4
O5-C4-C6,124.0
C4-C6-C7,120.3
C6-C7-C8,124.0
C7-C8-O9,109.9
C7-C8-C10,110.4
O9-C8-C10,110.2
C8-C10-O11,105.8

N#CC[C@@H](O)/C=C/C(=O)C(=O)O

bond,length (Å)
N1#C2,1.156
C2-C3,1.461
C3-C4,1.540
C4-O5,1.411
C4-C6,1.493
C6=C7,1.336
C7-C8,1.469
C8=O9,1.216
C8-C10,1.536
C10=O11,1.199
C10-O12,1.328

angle,value (degrees)
N1-C2-C3,175.4
C2-C3-C4,109.5
C3-C4-O5,111.0
C3-C4-C6,109.5
O5-C4-C6,106.7
C4-C6-C7,123.7
C6-C7-C8,120.3
C7-C8-O9,125.4
C7-C8-C10,116.7
O9-C8-C10,117.9
C8-C10-O11,122.9
C8-C10-O12,112.7
O11-C10-O12,124.4